Conformers (computed, gas phase, atoms numbered as in the SMILES, hydrogens last, ±0.1 kcal/mol):

**N=C(Br)CC(N)=O**

conformer	shape	energy above the lowest (kcal/mol)
1	N1-C2-C4-C5 90°; C2-C4-C5-N6 -43°; C4-C5-N6-H11 -3°	0.00
2	N1-C2-C4-C5 -12°; C2-C4-C5-N6 -153°; C4-C5-N6-H11 3°; hydrogen bond N1-H···O7 2.00 Å	2.63
3	N1-C2-C4-C5 -92°; C2-C4-C5-N6 -78°; C4-C5-N6-H11 14°	3.93
4	N1-C2-C4-C5 103°; C2-C4-C5-N6 -28°; C4-C5-N6-H11 16°	4.38

**N=C(Br)CC1CC1**

conformer	shape	energy above the lowest (kcal/mol)
1	N1-C2-C4-C5 -113°; C2-C4-C5-C6 78°	0.00
2	N1-C2-C4-C5 -88°; C2-C4-C5-C6 -25°	1.97
3	N1-C2-C4-C5 -114°; C2-C4-C5-C6 148°	3.90
4	N1-C2-C4-C5 -109°; C2-C4-C5-C6 -92°	4.20
5	N1-C2-C4-C5 -87°; C2-C4-C5-C6 39°	5.50

**N=C(Br)CCCl**

conformer	shape	energy above the lowest (kcal/mol)
1	N1-C2-C4-C5 -123°; C2-C4-C5-Cl6 60°	0.00
2	N1-C2-C4-C5 13°; C2-C4-C5-Cl6 74°	0.16
3	N1-C2-C4-C5 -109°; C2-C4-C5-Cl6 -180°	0.23
4	N1-C2-C4-C5 -114°; C2-C4-C5-Cl6 63°	3.36
5	N1-C2-C4-C5 -113°; C2-C4-C5-Cl6 179°	3.96

**N=C(Br)CCO**

conformer	shape	energy above the lowest (kcal/mol)
1	N1-C2-C4-C5 6°; C2-C4-C5-O6 -64°; C4-C5-O6-H12 66°; hydrogen bond O6-H···N1 2.19 Å	0.00
2	N1-C2-C4-C5 123°; C2-C4-C5-O6 -59°; C4-C5-O6-H12 173°	3.22
3	N1-C2-C4-C5 -107°; C2-C4-C5-O6 -178°; C4-C5-O6-H12 -70°	3.55
4	N1-C2-C4-C5 -101°; C2-C4-C5-O6 62°; C4-C5-O6-H12 -73°	5.55
5	N1-C2-C4-C5 -16°; C2-C4-C5-O6 65°; C4-C5-O6-H12 175°; hydrogen bond N1-H···O6 2.20 Å	5.94

**N=C(Br)CN**

conformer	shape	energy above the lowest (kcal/mol)
1	N1-C2-C4-N5 -1°; C2-C4-N5-H9 57°	0.00
2	N1-C2-C4-N5 -124°; C2-C4-N5-H9 -69°	2.80
3	N1-C2-C4-N5 -5°; C2-C4-N5-H9 -93°; hydrogen bond N1-H···N5 2.27 Å	2.97
4	N1-C2-C4-N5 68°; C2-C4-N5-H9 -63°	4.33
5	N1-C2-C4-N5 -123°; C2-C4-N5-H9 56°	4.77

**N=C(Br)CS**

conformer	shape	energy above the lowest (kcal/mol)
1	N1-C2-C4-S5 -109°; C2-C4-S5-H9 -69°	0.00
2	N1-C2-C4-S5 3°; C2-C4-S5-H9 78°	1.84
3	N1-C2-C4-S5 -114°; C2-C4-S5-H9 -180°	2.31
4	N1-C2-C4-S5 -1°; C2-C4-S5-H9 177°	4.45